# Reaction thermochemistry, computed (isolated molecules, 298.15 K, from a machine-learned potential, ±0.03 eV)

| reaction | type | reaction enthalpy (eV) | ΔG (eV) |
| --- | --- | --- | --- |
| CC(C)c1cncc(O)c1 + chlorine, ClCl -> CC(C)c1cnc(Cl)c(O)c1 + hydrogen chloride, Cl | chlorination of the aromatic ring | -1.434 | -1.401 |
| CC(=O)OC(C)Cc1ccc(F)cc1 + water, O -> acetic acid, CC(=O)O + CC(O)Cc1ccc(F)cc1 | hydrolysis of the C(=O)-O bond | 0.150 | 0.074 |
| OCCCC(O)O -> OC=CCCO + water, O | loss of water | 0.649 | 0.129 |
| CS(=O)(=O)c1cccc(CCCl)c1 + chlorine, ClCl -> CS(=O)(=O)c1cccc(CCCl)c1Cl + hydrogen chloride, Cl | chlorination of the aromatic ring | -1.114 | -1.067 |
| Oc1cc(O)[nH]n1 + chlorine, ClCl -> Oc1n[nH]c(O)c1Cl + hydrogen chloride, Cl | chlorination of the aromatic ring | -1.113 | -1.094 |
| C=CC(N)SC=Cc1ccc(C)cc1 + chlorine, ClCl -> C=CC(N)SC=Cc1ccc(C)cc1Cl + hydrogen chloride, Cl | chlorination of the aromatic ring | -1.284 | -1.245 |
| COCC(Cc1ccncc1)OC(C)=O + chlorine, ClCl -> COCC(Cl)(Cc1ccncc1)OC(C)=O + hydrogen chloride, Cl | chlorination of a saturated carbon | -1.222 | -1.168 |
| O=[N+]([O-])N1C=CNC=C1 + hydrogen chloride, Cl -> O=[N+]([O-])N1C=CNC(Cl)C1 | addition of hydrogen chloride to the C=C bond | -0.651 | -0.148 |